Calculated effects of one substituent (isolated molecules, 298.15 K, ±0.5 kcal/mol)

Bond dissociation enthalpy

substituent	molecule	product	bond dissociation enthalpy (kcal/mol)
carboxy	O=C(O)C1CCCCC1 (carboxycyclohexane)	O=C(O)[C]1CCCCC1 + [H]	90.7
methoxycarbonyl	COC(=O)C1CCCCC1 (methoxycarbonylcyclohexane)	COC(=O)[C]1CCCCC1 + [H]	91.0
acetamido	CC(=O)NC1CCCCC1 (acetamidocyclohexane)	CC(=O)N[C]1CCCCC1 + [H]	95.3
ethyl	CCC1CCCCC1 (ethylcyclohexane)	CC[C]1CCCCC1 + [H]	97.3
benzyl	c1ccc(CC2CCCCC2)cc1 (benzylcyclohexane)	c1ccc(C[C]2CCCCC2)cc1 + [H]	97.4

substituent	molecule	product	bond dissociation enthalpy (kcal/mol)
isopropyl	CC(C)N1CCN(Br)CC1	CC(C)N1[CH]CN(Br)CC1 + [H]	91.6
tert-butyl	CC(C)(C)N1CCN(Br)CC1	CC(C)(C)N1[CH]CN(Br)CC1 + [H]	91.9
methylthio	CSN1CCN(Br)CC1	CSN1[CH]CN(Br)CC1 + [H]	93.8
nitro	O=[N+]([O-])N1CCN(Br)CC1	O=[N+]([O-])N1[CH]CN(Br)CC1 + [H]	94.5
methoxy	CON1CCN(Br)CC1	CON1[CH]CN(Br)CC1 + [H]	96.0

Deprotonation enthalpy

substituent	molecule	product	deprotonation enthalpy (kcal/mol)
aminomethyl	CC(N)CCN	CC([NH-])CCN	386.9
fluoro	CC(N)CF	CC([NH-])CF	388.7
isopropyl	CC(C)CC(C)N	CC(C)CC(C)[NH-]	392.0
cyclopropyl	CC(N)CC1CC1	CC([NH-])CC1CC1	393.5
methoxy	COCC(C)N	COCC(C)[NH-]	394.1